Relaxed molecules: calculated positions (Å); atoms in the order of the SMILES, hydrogens last

22
C7H10O5
C 1.457 1.807 1.937
C 0.017 2.072 1.645
O -0.682 2.898 2.154
O -0.426 1.206 0.667
C -1.720 1.363 0.252
C -2.293 0.579 -0.663
C -1.676 -0.546 -1.390
O -2.062 -0.946 -2.459
O -0.637 -1.076 -0.727
C 0.167 -2.025 -1.445
C 1.392 -2.194 -0.580
O 2.007 -0.945 -0.329
H 1.589 0.771 2.239
H 1.795 2.475 2.720
H 2.045 1.961 1.033
H -2.238 2.194 0.708
H -3.298 0.825 -0.969
H 0.413 -1.612 -2.421
H -0.381 -2.956 -1.574
H 1.111 -2.682 0.357
H 2.122 -2.819 -1.089
H 1.297 -0.348 -0.067

Bonds of each atom but hydrogen, with their lengths:
C1: C2 1.493, H13 1.087, H14 1.083, H15 1.089
C2: C1 1.493, O3 1.196, O4 1.379
O3: C2 1.196
O4: C2 1.379, C5 1.368
C5: O4 1.368, C6 1.334, H16 1.080
C6: C5 1.334, C7 1.475, H17 1.079
C7: C6 1.475, O8 1.205, O9 1.342
O8: C7 1.205
O9: C7 1.342, C10 1.436
C10: O9 1.436, C11 1.509, H18 1.088, H19 1.088
C11: C10 1.509, O12 1.415, H20 1.093, H21 1.087
O12: C11 1.415, H22 0.964

Double bonds: C2=O3, C5=C6, C7=O8

C5=C6 Z: O4 and C7 on the same side

SMILES: CC(=O)O/C=C\C(=O)OCCO

---

17
C7H6F2O2
C 2.223 0.743 -1.390
C 1.233 0.906 -0.723
C 0.040 1.068 0.106
C 0.468 1.133 1.580
O 0.884 2.076 2.174
O 0.297 -0.086 2.145
C -0.219 -1.023 1.190
C -0.870 -0.165 0.110
C -1.009 -0.873 -1.207
F -1.669 -0.079 -2.087
F -1.759 -1.995 -1.031
H 3.098 0.623 -1.979
H -0.478 1.986 -0.159
H 0.609 -1.613 0.792
H -0.919 -1.673 1.702
H -1.869 0.135 0.430
H -0.060 -1.162 -1.655

Bonds of each atom but hydrogen, with their lengths:
C1: C2 1.205, H12 1.062
C2: C1 1.205, C3 1.462
C3: C2 1.462, C4 1.536, C8 1.532, H13 1.087
C4: C3 1.536, O5 1.190, O6 1.354
O5: C4 1.190
O6: C4 1.354, C7 1.434
C7: O6 1.434, C8 1.525, H14 1.092, H15 1.084
C8: C3 1.532, C7 1.525, C9 1.502, H16 1.091
C9: C8 1.502, F10 1.357, F11 1.361, H17 1.088
F10: C9 1.357
F11: C9 1.361

Double bond: C4=O5
Triple bond: C1#C2

SMILES: C#C[C@@H]1C(=O)OC[C@@H]1C(F)F

---

22
C9H8N2O3
C 2.260 0.735 -3.766
C 1.817 -0.413 -2.911
O 2.190 -1.553 -3.050
N 0.848 -0.043 -1.937
C 1.002 -0.560 -0.781
C 0.055 -0.317 0.312
C -1.061 0.504 0.127
C -1.950 0.713 1.167
C -1.705 0.090 2.384
N -2.650 0.306 3.490
O -2.432 -0.274 4.542
O -3.595 1.053 3.286
C -0.609 -0.728 2.599
C 0.276 -0.926 1.548
H 1.404 1.111 -4.324
H 2.618 1.548 -3.137
H 3.038 0.410 -4.449
H 1.850 -1.214 -0.566
H -1.215 0.969 -0.836
H -2.820 1.341 1.055
H -0.465 -1.190 3.562
H 1.141 -1.561 1.684

Bonds of each atom but hydrogen, with their lengths:
C1: C2 1.498, H15 1.089, H16 1.088, H17 1.085
C2: C1 1.498, O3 1.207, N4 1.423
O3: C2 1.207
N4: C2 1.423, C5 1.276
C5: N4 1.276, C6 1.466, H18 1.092
C6: C5 1.466, C7 1.398, C14 1.395
C7: C6 1.398, C8 1.384, H19 1.080
C8: C7 1.384, C9 1.389, H20 1.079
C9: C8 1.389, N10 1.471, C13 1.384
N10: C9 1.471, O11 1.221, O12 1.222
O11: N10 1.221
O12: N10 1.222
C13: C9 1.384, C14 1.388, H21 1.078
C14: C6 1.395, C13 1.388, H22 1.082

Double bonds: C2=O3, N4=C5, N10=O11
Aromatic bonds: C6:C7, C6:C14, C7:C8, C8:C9, C9:C13, C13:C14

N4=C5 E: C2 and C6 on opposite sides

SMILES: CC(=O)/N=C/c1ccc([N+](=O)[O-])cc1

---

24
C8H12O3S
O -1.291 -3.285 0.118
C -2.259 -2.278 0.436
C -1.936 -1.036 -0.366
C -0.583 -0.422 -0.022
O -0.589 -0.229 1.376
O 0.480 -1.252 -0.409
C -0.386 0.908 -0.755
C 0.880 1.604 -0.365
C 2.164 1.318 -0.743
C 3.126 2.173 -0.138
C 2.558 3.094 0.696
S 0.856 2.923 0.742
H -1.379 -4.003 0.748
H -2.225 -2.046 1.499
H -3.259 -2.632 0.179
H -2.715 -0.297 -0.171
H -1.947 -1.269 -1.432
H 0.262 0.159 1.609
H 0.225 -2.154 -0.177
H -0.376 0.702 -1.826
H -1.243 1.544 -0.541
H 2.402 0.511 -1.418
H 4.189 2.107 -0.313
H 3.045 3.861 1.273

Bonds of each atom but hydrogen, with their lengths:
O1: C2 1.433, H13 0.959
C2: O1 1.433, C3 1.513, H14 1.089, H15 1.091
C3: C2 1.513, C4 1.525, H16 1.091, H17 1.091
C4: C3 1.525, O5 1.411, O6 1.403, C7 1.531
O5: C4 1.411, H18 0.964
O6: C4 1.403, H19 0.966
C7: C4 1.531, C8 1.496, H20 1.091, H21 1.088
C8: C7 1.496, C9 1.369, S12 1.722
C9: C8 1.369, C10 1.422, H22 1.079
C10: C9 1.422, C11 1.366, H23 1.079
C11: C10 1.366, S12 1.711, H24 1.076
S12: C8 1.722, C11 1.711

Aromatic bonds: C8:C9, C8:S12, C9:C10, C10:C11, C11:S12

SMILES: OCCC(O)(O)Cc1cccs1

---

13
C4H5NO2S
C 0.989 0.943 1.732
S 1.647 0.075 0.302
O 1.947 -1.310 0.713
C 0.092 -0.024 -0.558
C -0.586 -1.119 -0.972
C -1.693 -0.550 -1.659
N -1.670 0.757 -1.657
O -0.514 1.106 -0.949
H 1.829 1.127 2.396
H 0.250 0.304 2.210
H 0.549 1.883 1.400
H -0.327 -2.146 -0.807
H -2.510 -1.048 -2.154

Bonds of each atom but hydrogen, with their lengths:
C1: S2 1.798, H9 1.086, H10 1.088, H11 1.090
S2: C1 1.798, O3 1.476, C4 1.780
O3: S2 1.476
C4: S2 1.780, C5 1.353, O8 1.341
C5: C4 1.353, C6 1.422, H12 1.072
C6: C5 1.422, N7 1.307, H13 1.077
N7: C6 1.307, O8 1.400
O8: C4 1.341, N7 1.400

Double bond: S2=O3
Aromatic bonds: C4:C5, C4:O8, C5:C6, C6:N7, N7:O8

SMILES: C[S@@](=O)c1ccno1

---

16
C6H6BrNO2
N 1.133 2.897 -1.614
C 0.251 2.153 -1.551
C -0.836 1.182 -1.439
C -0.655 0.278 -0.225
O -1.759 -0.603 -0.254
C 0.660 -0.465 -0.288
C 1.204 -1.180 0.706
C 0.553 -1.316 2.017
O -0.590 -1.100 2.284
Br 1.779 -1.912 3.399
H -0.867 0.572 -2.341
H -1.786 1.706 -1.356
H -0.676 0.888 0.683
H -1.789 -1.029 0.609
H 1.215 -0.409 -1.218
H 2.162 -1.663 0.589

Bonds of each atom but hydrogen, with their lengths:
N1: C2 1.156
C2: N1 1.156, C3 1.462
C3: C2 1.462, C4 1.524, H11 1.089, H12 1.088
C4: C3 1.524, O5 1.413, C6 1.512, H13 1.094
O5: C4 1.413, H14 0.963
C6: C4 1.512, C7 1.340, H15 1.084
C7: C6 1.340, C8 1.470, H16 1.079
C8: C7 1.470, O9 1.193, Br10 1.941
O9: C8 1.193
Br10: C8 1.941

Double bonds: C6=C7, C8=O9
Triple bond: N1#C2

C4 [C@@H]: H13, O5, C6 clockwise seen from C3
C6=C7 Z: C4 and C8 on the same side

SMILES: N#CC[C@@H](O)/C=C\C(=O)Br